Bonds broken and formed, computed (gas phase, 298.15 K, bond dissociation enthalpies in kcal/mol, ±0.6 kcal/mol)

C=COCC(=C)P(C)C + ammonia, N -> C=C(N)P(C)C + methyl vinyl ether, C=COC: ΔH 5.1 kcal/mol
  broken: C-C in C=COCC(=C)P(C)C 89.6, N-H in ammonia, N 107.2
  formed: C-N in C=C(N)P(C)C 93.2, C-H in methyl vinyl ether, C=COC 98.5

ClC1CCCC(c2ccccc2)C1 + hydrogen fluoride, F -> fluorobenzene, Fc1ccccc1 + chlorocyclohexane, ClC1CCCCC1: ΔH 12.4 kcal/mol
  broken: C-C in ClC1CCCC(c2ccccc2)C1 101.8, F-H in hydrogen fluoride, F 136.3
  formed: C-F in fluorobenzene, Fc1ccccc1 126.6, C-H in chlorocyclohexane, ClC1CCCCC1 99.1

CCCOP(=O)(O)OP(=O)(O)O + bromine, BrBr -> hydrogen bromide, Br + O=P(O)(O)OP(=O)(O)OCCCBr: ΔH -9.6 kcal/mol
  broken: H-C in CCCOP(=O)(O)OP(=O)(O)O 101.9, Br-Br in bromine, BrBr 46.0
  formed: H-Br in hydrogen bromide, Br 87.2, C-Br in O=P(O)(O)OP(=O)(O)OCCCBr 70.3